## Reaction enthalpies from bond strengths, calculated (gas phase, 298.15 K, bond dissociation enthalpies in kJ/mol, ±2 kJ/mol)

C#CC(C)CCC(F)(F)F + S → C#CC(C)CS + CC(F)(F)F
Broken: C-C in C#CC(C)CCC(F)(F)F 395.7, S-H in S 380.5
Formed: C-S in C#CC(C)CS 319.3, C-H in CC(F)(F)F 444.0
ΔH = 776.2 - 763.3 = 12.9 kJ/mol